Calculated bond dissociation enthalpies (isolated molecules, 298.15 K, ±0.5 kcal/mol)

CP(C)C=CC(O)c1cccs1

bond,radicals formed,bond dissociation enthalpy (kcal/mol)
C-H,CP(C)C=CC(O)c1cc[c]s1 + [H],117.4
C-H,CP(C)C=CC(O)c1c[c]cs1 + [H],115.5
C-H,CP(C)C=CC(O)c1[c]ccs1 + [H],115.4
C-H,CP(C)C=[C]C(O)c1cccs1 + [H],108.6
O-H,CP(C)C=CC([O])c1cccs1 + [H],107.2
C-H,CP(C)[C]=CC(O)c1cccs1 + [H],102.3
C-H,[CH2]P(C)C=CC(O)c1cccs1 + [H],98.3
C-P,C[P]C + [CH]=CC(O)c1cccs1,85.8
C-C,CP(C)C=C[CH]O + [c]1cccs1,84.7
C-C,[CH]=CP(C)C + O[CH]c1cccs1,83.7
C-O,CP(C)C=C[CH]c1cccs1 + [OH],73.4
C-H,CP(C)C=C[C](O)c1cccs1 + [H],71.7
C-P,[CH3] + C[P]C=CC(O)c1cccs1,70.7

NC=O

bond,radicals formed,bond dissociation enthalpy (kcal/mol)
N-H,[NH]C=O + [H],113.4
C-N,[NH2] + [CH]=O,99.4
C-H,N[C]=O + [H],93.8

CN(C)C(F)Cc1cccs1

bond,radicals formed,bond dissociation enthalpy (kcal/mol)
C-H,CN(C)C(F)Cc1cc[c]s1 + [H],116.7
C-H,CN(C)C(F)Cc1c[c]cs1 + [H],115.4
C-H,CN(C)C(F)Cc1[c]ccs1 + [H],115.3
C-F,CN(C)[CH]Cc1cccs1 + [F],112.8
C-C,[CH2]C(F)N(C)C + [c]1cccs1,108.0
C-H,CN(C)[C](F)Cc1cccs1 + [H],97.3
C-H,[CH2]N(C)C(F)Cc1cccs1 + [H],94.2
C-H,CN(C)C(F)[CH]c1cccs1 + [H],88.6
C-N,C[N]C + F[CH]Cc1cccs1,87.0
C-N,[CH3] + C[N]C(F)Cc1cccs1,82.1
C-C,CN(C)[CH]F + [CH2]c1cccs1,74.3

CCCC=CCCC

bond,radicals formed,bond dissociation enthalpy (kcal/mol)
C-H,CCC[C]=CCCC + [H],108.2
C-H,[CH2]CCC=CCCC + [H],101.3
C-C,[CH2]CC + [CH]=CCCC,100.8
C-H,C[CH]CC=CCCC + [H],99.0
C-C,[CH3] + [CH2]CC=CCCC,89.7
C-H,CC[CH]C=CCCC + [H],85.4
C-C,[CH2]C + [CH2]C=CCCC,74.1

CC(C)CCCCl

bond,radicals formed,bond dissociation enthalpy (kcal/mol)
C-H,[CH2]C(C)CCCCl + [H],101.5
C-H,CC(C)[CH]CCCl + [H],99.0
C-H,CC(C)C[CH]CCl + [H],97.6
C-H,CC(C)CC[CH]Cl + [H],97.2
C-H,C[C](C)CCCCl + [H],96.4
C-C,[CH2]C(C)C + [CH2]CCl,88.7
C-C,[CH2]CC(C)C + [CH2]Cl,88.4
C-C,[CH3] + C[CH]CCCCl,87.9
C-C,C[CH]C + [CH2]CCCl,87.5
C-Cl,[CH2]CCC(C)C + [Cl],85.0

NCc1ccc(C=O)o1

bond,radicals formed,bond dissociation enthalpy (kcal/mol)
C-H,NCc1c[c]c(C=O)o1 + [H],120.1
C-H,NCc1[c]cc(C=O)o1 + [H],120.0
C-C,NCc1cc[c]o1 + [CH]=O,106.5
C-C,[CH2]N + O=Cc1cc[c]o1,104.9
N-H,[NH]Cc1ccc(C=O)o1 + [H],101.6
C-H,NCc1ccc([C]=O)o1 + [H],90.9
C-H,N[CH]c1ccc(C=O)o1 + [H],75.8
C-N,[NH2] + [CH2]c1ccc(C=O)o1,68.9